**Enthalpies of isomers (calculated, gas phase, 298.15 K, from a machine-learned potential, ±0.3 kcal/mol)**

**C20H35N3O**

isomer: enthalpy above the lowest of these (kcal/mol)
C(=N\[C@H]1CCCCNC1)/[C@@H]1CCC[C@H]2OCC[C@H]3CCN[C@@]32CC1: 0.0
C(=N/[C@H]1CCCCNC1)/[C@@H]1CCC[C@H]2OCC[C@@H]3CCN[C@@]32CC1: 4.6
C(=N/[C@H]1CCCCNC1)/[C@H]1CCC[C@H]2OCC[C@@H]3CCN[C@]32CC1: 9.1
C(=N\[C@H]1CCCCNC1)/[C@H]1CCC[C@@H]2OCC[C@@H]3CCN[C@@]32CC1: 0.2

**C15H22N2O3**

N[C@]1(/C=C/c2onc3c2CCCC3)CCC[C@@H](CO)O1: 0.0
N[C@]1(/C=C/c2onc3c2CCCC3)CCC[C@H](CO)O1: 4.0
N[C@]1(/C=C\c2onc3c2CCCC3)CCC[C@@H](CO)O1: 2.9
N[C@]1(/C=C\c2onc3c2CCCC3)CCC[C@H](CO)O1: 6.7